## Acidities of C#Cc1cccc2c(C(C)C)c(N(C)C)sc12, calculated (isolated molecules, 298.15 K, ±3 kJ/mol)

ion formed: atom; deprotonation enthalpy (kJ/mol)
- [C-]#Cc1cccc2c(C(C)C)c(N(C)C)sc12: C; 1539.6